Reaction energies (calculated, isolated molecules, 298.15 K, machine-learned potential, ±3 kJ/mol)

reaction,type,reaction enthalpy (kJ/mol)
CCc1nc2ccc(C3CC3)cc2[nH]1 + [H][H] (hydrogen) -> CCc1nc2ccc(C(C)C)cc2[nH]1,opening of the three-membered ring with hydrogen,-154
CCc1nc2ccc(CN)cc2[nH]1 + ClCl (chlorine) -> CCc1nc2ccc(C(N)Cl)cc2[nH]1 + Cl (hydrogen chloride),chlorination of a saturated carbon,-142
CCc1nc2ccc(CO)cc2[nH]1 + C (methane) -> CC (ethane) + Cc1nc2ccc(CO)cc2[nH]1,exchange of groups with methane,10
CCc1nc2ccc(F)cc2[nH]1 + O[N+](=O)[O-] (nitric acid) -> CCc1nc2ccc(F)c([N+](=O)[O-])c2[nH]1 + O (water),nitration of the aromatic ring with nitric acid,-113